Calculated positions (Å), a relaxed molecule. Atoms in the order of the SMILES, hydrogens last

COc1ccc(-c2ccc(OC(C)=O)cc2)cc1:

Positions:
C1 4.965 -3.179 -1.969
O2 4.493 -3.020 -0.646
C3 3.385 -2.252 -0.476
C4 2.938 -2.110 0.838
C5 1.818 -1.348 1.111
C6 1.108 -0.706 0.089
C7 -0.090 0.106 0.385
C8 -0.998 -0.289 1.370
C9 -2.129 0.470 1.646
C10 -2.354 1.635 0.933
O11 -3.464 2.398 1.288
C12 -4.384 2.675 0.321
C13 -5.501 3.488 0.899
O14 -4.293 2.305 -0.815
C15 -1.469 2.059 -0.045
C16 -0.344 1.292 -0.312
C17 1.568 -0.860 -1.215
C18 2.697 -1.622 -1.508
H19 5.249 -2.220 -2.405
H20 5.838 -3.818 -1.901
H21 4.214 -3.657 -2.601
H22 3.490 -2.598 1.628
H23 1.497 -1.230 2.138
H24 -0.835 -1.211 1.910
H25 -2.839 0.164 2.400
H26 -5.996 2.918 1.682
H27 -6.207 3.736 0.116
H28 -5.102 4.393 1.351
H29 -1.656 2.973 -0.587
H30 0.360 1.628 -1.061
H31 1.026 -0.397 -2.029
H32 3.013 -1.723 -2.535

Angles: C1–O2–C3 117°, O2–C3–C4 116°, O2–C3–C18 125°, C4–C3–C18 120°, C3–C4–C5 120°, C4–C5–C6 121°, C5–C6–C7 121°, C5–C6–C17 118°, C7–C6–C17 121°, C6–C7–C8 121°, C6–C7–C16 121°, C8–C7–C16 118°, C7–C8–C9 121°, C8–C9–C10 119°, C9–C10–O11 117°, C9–C10–C15 121°, O11–C10–C15 121°, C10–O11–C12 118°, O11–C12–C13 110°, O11–C12–O14 124°, C13–C12–O14 126°, C10–C15–C16 119°, C7–C16–C15 121°, C6–C17–C18 122°, C3–C18–C17 120°